Computed bond dissociation enthalpy by substituent (gas phase, 298.15 K, from a machine-learned potential, ±0.5 kcal/mol)

substituent: molecule, product, bond dissociation enthalpy (kcal/mol)
ethynyl: C#Cc1nc(OC(C)=O)cs1, C#Cc1nc(OC(C)=O)[c]s1 + [H], 118.4
benzyl: CC(=O)Oc1csc(Cc2ccccc2)n1, CC(=O)Oc1[c]sc(Cc2ccccc2)n1 + [H], 118.6
vinyl: C=Cc1nc(OC(C)=O)cs1, C=Cc1nc(OC(C)=O)[c]s1 + [H], 118.6
carbamoyl: CC(=O)Oc1csc(C(N)=O)n1, CC(=O)Oc1[c]sc(C(N)=O)n1 + [H], 118.7
dimethylamino: CC(=O)Oc1csc(N(C)C)n1, CC(=O)Oc1[c]sc(N(C)C)n1 + [H], 118.9
hydroxymethyl: CC(=O)Oc1csc(CO)n1, CC(=O)Oc1[c]sc(CO)n1 + [H], 118.9
hydroxy: CC(=O)Oc1csc(O)n1, CC(=O)Oc1[c]sc(O)n1 + [H], 118.9
amino: CC(=O)Oc1csc(N)n1, CC(=O)Oc1[c]sc(N)n1 + [H], 119.0

hydroxy: NC(=O)CNC(=O)c1cccc(O)c1, NC(=O)[CH]NC(=O)c1cccc(O)c1 + [H], 84.3
methyl: Cc1cccc(C(=O)NCC(N)=O)c1, Cc1cccc(C(=O)N[CH]C(N)=O)c1 + [H], 84.4
acetyl: CC(=O)c1cccc(C(=O)NCC(N)=O)c1, CC(=O)c1cccc(C(=O)N[CH]C(N)=O)c1 + [H], 84.5
fluoro: NC(=O)CNC(=O)c1cccc(F)c1, NC(=O)[CH]NC(=O)c1cccc(F)c1 + [H], 84.5
isopropyl: CC(C)c1cccc(C(=O)NCC(N)=O)c1, CC(C)c1cccc(C(=O)N[CH]C(N)=O)c1 + [H], 84.5
nitro: NC(=O)CNC(=O)c1cccc([N+](=O)[O-])c1, NC(=O)[CH]NC(=O)c1cccc([N+](=O)[O-])c1 + [H], 84.6
acetamido: CC(=O)Nc1cccc(C(=O)NCC(N)=O)c1, CC(=O)Nc1cccc(C(=O)N[CH]C(N)=O)c1 + [H], 84.7
acetoxy: CC(=O)Oc1cccc(C(=O)NCC(N)=O)c1, CC(=O)Oc1cccc(C(=O)N[CH]C(N)=O)c1 + [H], 84.9

vinyl: C=CC(N)C(=O)NCS, C=C[CH]C(=O)NCS + [NH2], 69.8
cyano: N#CC(N)C(=O)NCS, N#C[CH]C(=O)NCS + [NH2], 75.4
mercapto: NC(S)C(=O)NCS, [NH2] + O=C([CH]S)NCS, 78.1
methoxycarbonyl: COC(=O)C(N)C(=O)NCS, COC(=O)[CH]C(=O)NCS + [NH2], 78.6
tert-butyl: CC(C)(C)C(N)C(=O)NCS, CC(C)(C)[CH]C(=O)NCS + [NH2], 82.4
ethyl: CCC(N)C(=O)NCS, CC[CH]C(=O)NCS + [NH2], 82.4
isopropyl: CC(C)C(N)C(=O)NCS, CC(C)[CH]C(=O)NCS + [NH2], 82.7
trifluoromethyl: NC(C(=O)NCS)C(F)(F)F, [NH2] + O=C([CH]C(F)(F)F)NCS, 86.3